**Conformers (computed, gas phase, atoms numbered as in the SMILES, hydrogens last, machine-learned potential, ±0.4 kJ/mol)**

CN(C)[C@@H]1CC[C@@H](/C=C/[C@H]2CCCS2)[C@@H]2CCC[C@]21C

| conformer | shape | relative energy (kJ/mol) |
| --- | --- | --- |
| 1 | C1-N2-C4-C5 33°; C6-C7-C8-C9 4°; C8-C9-C10-C11 126°; N2 on C4 equatorial; C8 on C7 equatorial; C16 on C15 equatorial; C18 on C19 equatorial; C20 on C19 axial | 0.0 |
| 2 | C1-N2-C4-C5 -26°; C6-C7-C8-C9 3°; C8-C9-C10-C11 125°; N2 on C4 equatorial; C8 on C7 equatorial; C16 on C15 equatorial; C18 on C19 equatorial; C20 on C19 axial | 1.3 |
| 3 | C1-N2-C4-C5 33°; C6-C7-C8-C9 101°; C8-C9-C10-C11 126°; N2 on C4 equatorial; C8 on C7 equatorial; C16 on C15 equatorial; C18 on C19 equatorial; C20 on C19 axial | 2.5 |
| 4 | C1-N2-C4-C5 31°; C6-C7-C8-C9 102°; C8-C9-C10-C11 127°; N2 on C4 equatorial; C8 on C7 equatorial; C16 on C15 equatorial; C18 on C19 equatorial; C20 on C19 axial | 2.6 |

CN(C)[C@@H]1CC[C@@H](/C=C\[C@@H]2CCCS2)[C@@H]2CCC[C@@]21C

| conformer | shape | relative energy (kJ/mol) |
| --- | --- | --- |
| 1 | C1-N2-C4-C5 42°; C6-C7-C8-C9 -129°; C8-C9-C10-C11 -131°; N2 on C4 equatorial; C8 on C7 equatorial; C16 on C15 equatorial; C18 on C19 axial; C20 on C19 equatorial | 0.0 |
| 2 | C1-N2-C4-C5 -83°; C6-C7-C8-C9 68°; C8-C9-C10-C11 -135°; N2 on C4 equatorial; C8 on C7 equatorial; C16 on C15 equatorial; C18 on C19 axial; C20 on C19 equatorial | 12.8 |
| 3 | C1-N2-C4-C5 -86°; C6-C7-C8-C9 -123°; C8-C9-C10-C11 -3°; N2 on C4 equatorial; C8 on C7 equatorial; C16 on C15 equatorial; C18 on C19 axial; C20 on C19 equatorial | 18.7 |
| 4 | C1-N2-C4-C5 -86°; C6-C7-C8-C9 26°; C8-C9-C10-C11 -157°; N2 on C4 equatorial; C8 on C7 equatorial; C16 on C15 equatorial; C18 on C19 axial; C20 on C19 equatorial | 21.6 |

C=C[C@@H](OC)OC/C=C/O

| conformer | shape | relative energy (kJ/mol) |
| --- | --- | --- |
| 1 | C1-C2-C3-O4 6°; C2-C3-O4-C5 -172°; C2-C3-O6-C7 -60°; C3-O6-C7-C8 -171°; O6-C7-C8-C9 117° | 0.0 |
| 2 | C1-C2-C3-O4 -133°; C2-C3-O4-C5 63°; C2-C3-O6-C7 169°; C3-O6-C7-C8 176°; O6-C7-C8-C9 114° | 0.5 |
| 3 | C1-C2-C3-O4 5°; C2-C3-O4-C5 -172°; C2-C3-O6-C7 -60°; C3-O6-C7-C8 -169°; O6-C7-C8-C9 -116° | 0.6 |
| 4 | C1-C2-C3-O4 112°; C2-C3-O4-C5 -79°; C2-C3-O6-C7 178°; C3-O6-C7-C8 -63°; O6-C7-C8-C9 115° | 1.0 |
| 5 | C1-C2-C3-O4 -132°; C2-C3-O4-C5 64°; C2-C3-O6-C7 170°; C3-O6-C7-C8 176°; O6-C7-C8-C9 114° | 5.7 |

C=C[C@@H](OC)OC/C=C\O

| conformer | shape | relative energy (kJ/mol) |
| --- | --- | --- |
| 1 | C1-C2-C3-O4 -152°; C2-C3-O4-C5 -171°; C2-C3-O6-C7 -68°; C3-O6-C7-C8 -178°; O6-C7-C8-C9 2°; hydrogen bond O10-H···O6 1.84 Å | 0.0 |
| 2 | C1-C2-C3-O4 134°; C2-C3-O4-C5 -175°; C2-C3-O6-C7 -57°; C3-O6-C7-C8 -158°; O6-C7-C8-C9 6°; hydrogen bond O10-H···O6 1.83 Å | 0.0 |
| 3 | C1-C2-C3-O4 129°; C2-C3-O4-C5 -172°; C2-C3-O6-C7 79°; C3-O6-C7-C8 179°; O6-C7-C8-C9 6°; hydrogen bond O10-H···O6 1.84 Å | 0.6 |
| 4 | C1-C2-C3-O4 105°; C2-C3-O4-C5 56°; C2-C3-O6-C7 173°; C3-O6-C7-C8 -175°; O6-C7-C8-C9 16°; hydrogen bond O10-H···O6 1.86 Å | 0.9 |
| 5 | C1-C2-C3-O4 115°; C2-C3-O4-C5 -78°; C2-C3-O6-C7 174°; C3-O6-C7-C8 -169°; O6-C7-C8-C9 6°; hydrogen bond O10-H···O6 1.85 Å | 2.5 |

C=NOC(=O)CB(O)O

| conformer | shape | relative energy (kJ/mol) |
| --- | --- | --- |
| 1 | C1-N2-O3-C4 176°; N2-O3-C4-O5 -2°; O3-C4-C6-B7 151°; C4-C6-B7-O8 18°; C6-B7-O8-H14 -1°; hydrogen bond O8-H···O5 1.93 Å | 0.0 |
| 2 | C1-N2-O3-C4 -169°; N2-O3-C4-O5 4°; O3-C4-C6-B7 65°; C4-C6-B7-O8 -35°; C6-B7-O8-H14 1° | 12.4 |
| 3 | C1-N2-O3-C4 -180°; N2-O3-C4-O5 -180°; O3-C4-C6-B7 179°; C4-C6-B7-O8 0°; C6-B7-O8-H14 0°; hydrogen bond O8-H···O5 1.89 Å | 14.8 |
| 4 | C1-N2-O3-C4 179°; N2-O3-C4-O5 -175°; O3-C4-C6-B7 -62°; C4-C6-B7-O8 -33°; C6-B7-O8-H14 -178° | 16.0 |
| 5 | C1-N2-O3-C4 -177°; N2-O3-C4-O5 4°; O3-C4-C6-B7 90°; C4-C6-B7-O8 -13°; C6-B7-O8-H14 179° | 30.2 |

C[C@@]1(O)CCCO[C@H](Oc2cc([Si](C)(C)C)ccn2)CC1

| conformer | shape | relative energy (kJ/mol) |
| --- | --- | --- |
| 1 | C1-C2-O3-H25 -174°; O7-C8-O9-C10 75°; C8-O9-C10-C11 -167°; C11-C12-Si13-C14 -60°; hydrogen bond O3-H···O7 1.89 Å | 0.0 |
| 2 | C1-C2-O3-H25 -179°; O7-C8-O9-C10 160°; C8-O9-C10-C11 178°; C11-C12-Si13-C14 -168°; hydrogen bond O3-H···O7 2.00 Å | 2.8 |
| 3 | C1-C2-O3-H25 59°; O7-C8-O9-C10 72°; C8-O9-C10-C11 -171°; C11-C12-Si13-C14 -8° | 4.7 |
| 4 | C1-C2-O3-H25 -173°; O7-C8-O9-C10 156°; C8-O9-C10-C11 178°; C11-C12-Si13-C14 177°; hydrogen bond O3-H···O7 1.90 Å | 5.1 |
| 5 | C1-C2-O3-H25 -51°; O7-C8-O9-C10 151°; C8-O9-C10-C11 -176°; C11-C12-Si13-C14 20° | 9.5 |